Enthalpies of isomers (calculated, isolated molecules, 298.15 K)

C14H22N2O (±0.3 kcal/mol)

{"isomer": "C=C[C@H]1C[C@](Cc2ncc[nH]2)(C(C)(C)C)CO1", "relative_enthalpy_kcal_per_mol": 0.0}
{"isomer": "C=C[C@H]1C[C@@](Cc2ncc[nH]2)(C(C)(C)C)CO1", "relative_enthalpy_kcal_per_mol": 0.1}

C5H9NO2 (±0.18 kcal/mol)

{"isomer": "NC/C=C\\CC(=O)O", "relative_enthalpy_kcal_per_mol": 0.0}
{"isomer": "NC/C=C/CC(=O)O", "relative_enthalpy_kcal_per_mol": 1.1}

C10H16OS (±0.2 kcal/mol)

{"isomer": "CS[C@H]1CCC(=O)[C@@H](C2CC2)C1", "relative_enthalpy_kcal_per_mol": 0.0}
{"isomer": "CS[C@H]1CCC(=O)[C@H](C2CC2)C1", "relative_enthalpy_kcal_per_mol": 0.7}

C6H11NO (±0.4 kcal/mol)

{"isomer": "CC[C@H]1CN1C(C)=O", "relative_enthalpy_kcal_per_mol": 0.0}
{"isomer": "CC(C)[C@H]1CN1C=O", "relative_enthalpy_kcal_per_mol": 4.8}
{"isomer": "OCCN1C=CCC1", "relative_enthalpy_kcal_per_mol": 6.0}
{"isomer": "CC[N@]1C[C@H]1C(C)=O", "relative_enthalpy_kcal_per_mol": 10.0}
{"isomer": "COCN1C=CCC1", "relative_enthalpy_kcal_per_mol": 13.6}
{"isomer": "CC(C)C1=NOCC1", "relative_enthalpy_kcal_per_mol": 18.0}
{"isomer": "C=CN1C[C@H]1CCO", "relative_enthalpy_kcal_per_mol": 28.2}
{"isomer": "C=CC[N@]1C[C@H]1CO", "relative_enthalpy_kcal_per_mol": 29.6}
{"isomer": "C=C([C@H]1CO1)N(C)C", "relative_enthalpy_kcal_per_mol": 33.2}
{"isomer": "C=C[C@H]1C[N@]1COC", "relative_enthalpy_kcal_per_mol": 37.8}
{"isomer": "O[N@]1C[C@H]1C1CCC1", "relative_enthalpy_kcal_per_mol": 59.0}
{"isomer": "CO[N@]1C[C@H]1C1CC1", "relative_enthalpy_kcal_per_mol": 69.4}

C11H9FN2O2 (±0.3 kcal/mol)

{"isomer": "N#Cc1ccc(/C=N/OC(=O)CCF)cc1", "relative_enthalpy_kcal_per_mol": 0.0}
{"isomer": "N#Cc1ccc(/C=N\\OC(=O)CCF)cc1", "relative_enthalpy_kcal_per_mol": 2.9}

C13H25N4O3P (±0.3 kcal/mol)

{"isomer": "CP(C)N1CC[C@]2(C(=O)OC(N)=O)CCC[C@H](NN)[C@H]2C1", "relative_enthalpy_kcal_per_mol": 0.0}
{"isomer": "CP(C)N1CC[C@]2(C(=O)OC(N)=O)CCC[C@@H](NN)[C@@H]2C1", "relative_enthalpy_kcal_per_mol": 0.1}
{"isomer": "CP(C)N1CC[C@]2(C(=O)OC(N)=O)CCC[C@H](NN)[C@@H]2C1", "relative_enthalpy_kcal_per_mol": 0.2}
{"isomer": "CP(C)N1CC[C@]2(C(=O)OC(N)=O)CCC[C@@H](NN)[C@H]2C1", "relative_enthalpy_kcal_per_mol": 1.4}

C11H18ClN3O2 (±0.3 kcal/mol)

{"isomer": "CC(=O)N/C(=N/OC[C@H]1CCNC1)[C@H]1C[C@@H]1Cl", "relative_enthalpy_kcal_per_mol": 0.0}
{"isomer": "CC(=O)N/C(=N/OC[C@H]1CCNC1)[C@@H]1C[C@@H]1Cl", "relative_enthalpy_kcal_per_mol": 0.6}
{"isomer": "CC(=O)N/C(=N/OC[C@H]1CCNC1)[C@@H]1C[C@H]1Cl", "relative_enthalpy_kcal_per_mol": 1.5}
{"isomer": "CC(=O)N/C(=N/OC[C@H]1CCNC1)[C@H]1C[C@H]1Cl", "relative_enthalpy_kcal_per_mol": 1.6}

C6H11NS (±0.18 kcal/mol)

{"isomer": "C=C[C@H]1CNS[C@@H]1C", "relative_enthalpy_kcal_per_mol": 0.0}
{"isomer": "C=C[C@H]1CNS[C@H]1C", "relative_enthalpy_kcal_per_mol": 1.4}